Tautomers, computed (gas phase, 298.15 K, from a machine-learned potential, ±2 kJ/mol)

tautomer A	tautomer B	ΔH (A to B) (kJ/mol)	ΔG (A to B) (kJ/mol)	B at equilibrium (%)
CC(CCCl)=C1C=CC(=N)C=C1	CC(=CCCl)c1ccc(N)cc1	-75.5	-74.8	>99
C=C(CCCl)c1ccc(N)cc1	CC(=CCCl)c1ccc(N)cc1	-4.6	-5.4	90